# Electron affinities of radicals, calculated (isolated molecules, 298.15 K, from a machine-learned potential, ±0.02 eV)

radical	anion	electron affinity (eV)
COC(=O)[CH]N(C)C(=O)CCN	COC(=O)[CH-]N(C)C(=O)CCN	1.963
COC(=O)CN(C)C(=O)[CH]CN	COC(=O)CN(C)C(=O)[CH-]CN	1.835
COC(=O)CN(C)C(=O)CC[NH]	COC(=O)CN(C)C(=O)CC[NH-]	1.144
[O]CC1CCCCN1	[O-]CC1CCCCN1	2.028
OCC1CCCC[N]1	OCC1CCCC[N-]1	1.155
[NH]C1NC(=O)NC1=O	[NH-]C1NC(=O)NC1=O	2.000
N[C]1NC(=O)NC1=O	N[c-]1[nH]c(=O)[nH]c1=O	1.430
NC1[N]C(=O)NC1=O	NC1[N-]C(=O)NC1=O	3.378
[CH2]C(=O)CCOC(=S)CCC(=O)O	[CH2-]C(=O)CCOC(=S)CCC(=O)O	2.956
CC(=O)[CH]COC(=S)CCC(=O)O	CC(=O)[CH-]COC(=S)CCC(=O)O	3.179
CC(=O)CCOC(=S)C[CH]C(=O)O	CC(=O)CCOC(=S)C[CH-]C(=O)O	2.182
CC(=O)CCOC(=S)CCC([O])=O	CC(=O)CCOC(=S)CCC(=O)[O-]	3.931